## Calculated conformers (isolated molecules, atoms numbered as in the SMILES, hydrogens last, machine-learned potential, ±0.004 eV)

### COCC/C(=N/Cc1ccc(C)cc1)OC

| conformer | shape | relative energy (eV) |
| --- | --- | --- |
| 1 | C1-O2-C3-C4 -180°; O2-C3-C4-C5 179°; C3-C4-C5-N6 -3°; C5-N6-C7-C8 -178°; N6-C7-C8-C9 -22° | 0.000 |
| 2 | C1-O2-C3-C4 180°; O2-C3-C4-C5 179°; C3-C4-C5-N6 -1°; C5-N6-C7-C8 -83°; N6-C7-C8-C9 111° | 0.007 |
| 3 | C1-O2-C3-C4 -100°; O2-C3-C4-C5 65°; C3-C4-C5-N6 83°; C5-N6-C7-C8 79°; N6-C7-C8-C9 65° | 0.016 |
| 4 | C1-O2-C3-C4 78°; O2-C3-C4-C5 177°; C3-C4-C5-N6 3°; C5-N6-C7-C8 180°; N6-C7-C8-C9 -21° | 0.069 |
| 5 | C1-O2-C3-C4 -76°; O2-C3-C4-C5 89°; C3-C4-C5-N6 19°; C5-N6-C7-C8 87°; N6-C7-C8-C9 71° | 0.091 |

### COCC/C(=N\Cc1ccc(C)cc1)OC

| conformer | shape | relative energy (eV) |
| --- | --- | --- |
| 1 | C1-O2-C3-C4 177°; O2-C3-C4-C5 -65°; C3-C4-C5-N6 105°; C5-N6-C7-C8 83°; N6-C7-C8-C9 24° | 0.000 |
| 2 | C1-O2-C3-C4 178°; O2-C3-C4-C5 -66°; C3-C4-C5-N6 102°; C5-N6-C7-C8 -169°; N6-C7-C8-C9 -14° | 0.017 |
| 3 | C1-O2-C3-C4 -175°; O2-C3-C4-C5 66°; C3-C4-C5-N6 -103°; C5-N6-C7-C8 170°; N6-C7-C8-C9 -9° | 0.021 |
| 4 | C1-O2-C3-C4 178°; O2-C3-C4-C5 178°; C3-C4-C5-N6 -94°; C5-N6-C7-C8 170°; N6-C7-C8-C9 -161° | 0.046 |
| 5 | C1-O2-C3-C4 -180°; O2-C3-C4-C5 -179°; C3-C4-C5-N6 172°; C5-N6-C7-C8 -83°; N6-C7-C8-C9 -32° | 0.052 |